## Conformers (computed, gas phase, atoms numbered as in the SMILES, hydrogens last, from a machine-learned potential, ±0.1 kcal/mol)

### COCCC(=O)/C=C\[S@@](C)=O

conformer,shape,relative energy (kcal/mol)
1,C1-O2-C3-C4 180°; O2-C3-C4-C5 -62°; C3-C4-C5-O6 -87°; C4-C5-C7-C8 163°; C7-C8-S9-C10 90°,0.00
2,C1-O2-C3-C4 -180°; O2-C3-C4-C5 180°; C3-C4-C5-O6 0°; C4-C5-C7-C8 163°; C7-C8-S9-C10 90°,0.22
3,C1-O2-C3-C4 -177°; O2-C3-C4-C5 67°; C3-C4-C5-O6 103°; C4-C5-C7-C8 165°; C7-C8-S9-C10 89°,0.32

### COCCC(=O)/C=C/[N+](=O)[O-]

conformer,shape,relative energy (kcal/mol)
1,C1-O2-C3-C4 -178°; O2-C3-C4-C5 67°; C3-C4-C5-O6 79°; C4-C5-C7-C8 17°; C7-C8-N9-O10 1°,0.00
2,C1-O2-C3-C4 -178°; O2-C3-C4-C5 62°; C3-C4-C5-O6 93°; C4-C5-C7-C8 -176°; C7-C8-N9-O10 -1°,0.23
3,C1-O2-C3-C4 180°; O2-C3-C4-C5 -180°; C3-C4-C5-O6 0°; C4-C5-C7-C8 -180°; C7-C8-N9-O10 180°,0.50
4,C1-O2-C3-C4 -180°; O2-C3-C4-C5 180°; C3-C4-C5-O6 0°; C4-C5-C7-C8 0°; C7-C8-N9-O10 0°,0.71

### COCCC(=O)/C=C/c1ccc(C(F)(F)F)cc1

conformer,shape,relative energy (kcal/mol)
1,C1-O2-C3-C4 -178°; O2-C3-C4-C5 -180°; C3-C4-C5-O6 0°; C4-C5-C7-C8 1°; C7-C8-C9-C10 -174°,0.00
2,C1-O2-C3-C4 -180°; O2-C3-C4-C5 180°; C3-C4-C5-O6 0°; C4-C5-C7-C8 -179°; C7-C8-C9-C10 5°,0.06
3,C1-O2-C3-C4 177°; O2-C3-C4-C5 -65°; C3-C4-C5-O6 -91°; C4-C5-C7-C8 175°; C7-C8-C9-C10 -10°,0.17
4,C1-O2-C3-C4 178°; O2-C3-C4-C5 -64°; C3-C4-C5-O6 -89°; C4-C5-C7-C8 171°; C7-C8-C9-C10 -10°,0.20
5,C1-O2-C3-C4 -177°; O2-C3-C4-C5 64°; C3-C4-C5-O6 89°; C4-C5-C7-C8 -176°; C7-C8-C9-C10 9°,0.22

### COCCC(=O)/C=C\c1ccc(C(F)(F)F)cc1

conformer,shape,relative energy (kcal/mol)
1,C1-O2-C3-C4 -174°; O2-C3-C4-C5 65°; C3-C4-C5-O6 44°; C4-C5-C7-C8 140°; C7-C8-C9-C10 -37°,0.00
2,C1-O2-C3-C4 -177°; O2-C3-C4-C5 64°; C3-C4-C5-O6 59°; C4-C5-C7-C8 -45°; C7-C8-C9-C10 140°,0.02
3,C1-O2-C3-C4 -178°; O2-C3-C4-C5 -179°; C3-C4-C5-O6 29°; C4-C5-C7-C8 55°; C7-C8-C9-C10 38°,0.27
4,C1-O2-C3-C4 82°; O2-C3-C4-C5 81°; C3-C4-C5-O6 26°; C4-C5-C7-C8 62°; C7-C8-C9-C10 -143°,0.50
5,C1-O2-C3-C4 178°; O2-C3-C4-C5 179°; C3-C4-C5-O6 14°; C4-C5-C7-C8 -23°; C7-C8-C9-C10 123°,1.21

### COCCC(=O)/C=C\c1ccncc1

conformer,shape,relative energy (kcal/mol)
1,C1-O2-C3-C4 -174°; O2-C3-C4-C5 71°; C3-C4-C5-O6 26°; C4-C5-C7-C8 54°; C7-C8-C9-C10 31°,0.00
2,C1-O2-C3-C4 176°; O2-C3-C4-C5 -64°; C3-C4-C5-O6 -48°; C4-C5-C7-C8 -140°; C7-C8-C9-C10 37°,0.92
3,C1-O2-C3-C4 176°; O2-C3-C4-C5 -53°; C3-C4-C5-O6 140°; C4-C5-C7-C8 -55°; C7-C8-C9-C10 139°,1.32
4,C1-O2-C3-C4 -178°; O2-C3-C4-C5 -179°; C3-C4-C5-O6 3°; C4-C5-C7-C8 177°; C7-C8-C9-C10 -147°,1.55

### COc1ccc(/C=C/C(=O)CCCl)cc1

conformer,shape,relative energy (kcal/mol)
1,C1-O2-C3-C4 180°; C5-C6-C7-C8 -2°; C7-C8-C9-O10 180°; C8-C9-C11-C12 179°; C9-C11-C12-Cl13 -180°,0.00
2,C1-O2-C3-C4 0°; C5-C6-C7-C8 -180°; C7-C8-C9-O10 -1°; C8-C9-C11-C12 -179°; C9-C11-C12-Cl13 180°,0.15
3,C1-O2-C3-C4 -179°; C5-C6-C7-C8 176°; C7-C8-C9-O10 -2°; C8-C9-C11-C12 -179°; C9-C11-C12-Cl13 -179°,0.43
4,C1-O2-C3-C4 -1°; C5-C6-C7-C8 177°; C7-C8-C9-O10 177°; C8-C9-C11-C12 -165°; C9-C11-C12-Cl13 75°,1.00